Bonds broken and formed (calculated, isolated molecules, 298.15 K, bond dissociation enthalpies in kcal/mol, from a machine-learned potential, ±0.6 kcal/mol)

O=[N+]([O-])COS(=O)(=O)O + methane, C → CS(=O)(=O)O + O=[N+]([O-])CO; broken S-O in O=[N+]([O-])COS(=O)(=O)O 83.3, C-H in methane, C 104.7; formed S-C in CS(=O)(=O)O 79.0, O-H in O=[N+]([O-])CO 108.4; ΔH 188.0 - 187.4 = 0.6 kcal/mol

CSc1nc2ccc(C3CC3)cc2[nH]1 + chlorine, ClCl → CSc1nc2ccc(Cl)cc2[nH]1 + chlorocyclopropane, ClC1CC1; broken C-C in CSc1nc2ccc(C3CC3)cc2[nH]1 112.5, Cl-Cl in chlorine, ClCl 57.8; formed C-Cl in CSc1nc2ccc(Cl)cc2[nH]1 97.1, C-Cl in chlorocyclopropane, ClC1CC1 91.7; ΔH 170.3 - 188.8 = -18.5 kcal/mol